# Enthalpies of homolysis of Cc1cnc(CN)nc1, computed (isolated molecules, 298.15 K, ±0.5 kcal/mol)

bond	radicals formed	enthalpy of homolysis (kcal/mol)
C-H	Cc1[c]nc(CN)nc1 + [H]	105.6
C-C	[CH3] + NCc1nc[c]cn1	105.5
N-H	Cc1cnc(C[NH])nc1 + [H]	99.8
C-C	Cc1cn[c]nc1 + [CH2]N	94.9
C-H	[CH2]c1cnc(CN)nc1 + [H]	90.4
C-H	Cc1cnc([CH]N)nc1 + [H]	76.5
C-N	[CH2]c1ncc(C)cn1 + [NH2]	75.9